## Calculated enthalpies of isomers (gas phase, 298.15 K, from a machine-learned potential, ±0.2 kcal/mol)

### C14H15F3

| isomer | ΔH relative to the lowest isomer listed (kcal/mol) |
| --- | --- |
| FC(F)(F)c1ccc([C@H]2CC[C@H]2C2CC2)cc1 | 1.5 |
| FC(F)(F)c1ccc([C@H]2CC[C@@H]2C2CC2)cc1 | 0.0 |

### C9H12OS

| isomer | ΔH relative to the lowest isomer listed (kcal/mol) |
| --- | --- |
| C#C[C@H]1CCC(=O)[C@@H](SC)C1 | 2.3 |
| C#C[C@H]1CCC(=O)[C@H](SC)C1 | 0.0 |